## Torsional energies (calculated, gas phase, the rest relaxed at each angle, atoms numbered as in the SMILES, hydrogens last, ±0.004 eV)

### N#C[C@@](N)(Cl)CF

C2-C3-C6-F7 angle (degrees): torsional energy (eV)
0: 0.269
15: 0.245
30: 0.157
45: 0.059
60: 0.000
75: 0.004
90: 0.069
105: 0.169
120: 0.246
135: 0.242
150: 0.180
165: 0.117
180: 0.135
195: 0.151
210: 0.220
225: 0.308
240: 0.356
255: 0.325
270: 0.240
285: 0.150
300: 0.092
315: 0.091
330: 0.144
345: 0.221

### CSC(C)=O

C1-S2-C3-C4 angle (degrees): torsional energy (eV)
0: 0.181
15: 0.198
30: 0.248
45: 0.330
60: 0.419
75: 0.485
90: 0.503
105: 0.460
120: 0.357
135: 0.224
150: 0.099
165: 0.015
180: 0.000
195: 0.015
210: 0.099
225: 0.224
240: 0.357
255: 0.460
270: 0.503
285: 0.485
300: 0.419
315: 0.330
330: 0.248
345: 0.198

### [C-]#[N+]C[S@@](C)=O

N2-C3-S4-C5 angle (degrees): torsional energy (eV)
0: 0.143
15: 0.134
30: 0.089
45: 0.035
60: 0.000
75: 0.006
90: 0.054
105: 0.114
120: 0.156
135: 0.159
150: 0.129
165: 0.095
180: 0.085
195: 0.113
210: 0.169
225: 0.226
240: 0.249
255: 0.219
270: 0.151
285: 0.077
300: 0.033
315: 0.032
330: 0.067
345: 0.114